Reaction enthalpies from bond strengths, computed (gas phase, 298.15 K, bond dissociation enthalpies in kcal/mol, from a machine-learned potential, ±0.5 kcal/mol)

CS(=O)(=O)c1cncc(Cl)c1 + hydrogen chloride (Cl) → chlorine (ClCl) + 3-methylsulfonylpyridine (CS(=O)(=O)c1cccnc1); broken Cl-C in CS(=O)(=O)c1cncc(Cl)c1 96.0, Cl-H in hydrogen chloride (Cl) 103.0; formed Cl-Cl in chlorine (ClCl) 57.8, C-H in 3-methylsulfonylpyridine (CS(=O)(=O)c1cccnc1) 113.8; ΔH 199.0 - 171.6 = 27.4 kcal/mol